Calculated isomers (isolated molecules, 298.15 K)

**C8H14N2O4 (±3 kJ/mol)**

isomer: relative enthalpy (kJ/mol)
C[C@H]1CN[C@H](C(=O)O)C[C@@H]([N+](=O)[O-])C1: 112
CC(=O)ON1CCN(OC(C)=O)CC1: 155
COC(=O)N1CCN(OC(C)=O)CC1: 0

**C14H18S (±1 kJ/mol)**

CC(C)(C)[C@@H]1C=C[C@@H](c2cccs2)C=C1: 1
CC(C)(C)[C@@H]1C=C[C@H](c2cccs2)C=C1: 0

**C7H6N2O5 (±3 kJ/mol)**

Nc1c(O)cc([N+](=O)[O-])cc1C(=O)O: 0
O=[N+]([O-])Cc1cccc(O[N+](=O)[O-])c1: 484
O=[N+]([O-])COc1cccc([N+](=O)[O-])c1: 406
CC(=O)N(C(=O)[N+](=O)[O-])c1ccoc1: 183

**C15H21N3O4 (±1.3 kJ/mol)**

CC(=O)N[C@]12CCCC[C@@H]1C[C@](O)(Oc1ccncn1)CO2: 0
CC(=O)N[C@]12CCCC[C@H]1C[C@@](O)(Oc1ccncn1)CO2: 9
CC(=O)N[C@]12CCCC[C@@H]1C[C@@](O)(Oc1ccncn1)CO2: 0
CC(=O)N[C@]12CCCC[C@H]1C[C@](O)(Oc1ccncn1)CO2: 7